## Proton affinities (calculated, gas phase, 298.15 K, machine-learned potential, ±0.5 kcal/mol)

### CCCCC(C)N(C)C

{"ion_formed": "CCCCC(C)[NH+](C)C", "atom": "N", "proton_affinity_kcal_per_mol": 234.4}

### CCCCC(C)OC

{"ion_formed": "CCCCC(C)[OH+]C", "atom": "O", "proton_affinity_kcal_per_mol": 201.1}

### CCCCC(C)OC(C)=O

{"ion_formed": "CCCCC(C)OC(C)=[OH+]", "atom": "O", "proton_affinity_kcal_per_mol": 202.3}
{"ion_formed": "CCCCC(C)[OH+]C(C)=O", "atom": "O", "proton_affinity_kcal_per_mol": 185.9}